## Bonds broken and formed, calculated (gas phase, 298.15 K, bond dissociation enthalpies in kJ/mol, ±2 kJ/mol)

CC(C)OS(=O)(=O)O + bromine, BrBr -> CC(Br)OS(=O)(=O)O + bromomethane, CBr
Broken: C-C in CC(C)OS(=O)(=O)O 383.8, Br-Br in bromine, BrBr 192.5
Formed: C-Br in CC(Br)OS(=O)(=O)O 293.3, C-Br in bromomethane, CBr 293.5
ΔH = 576.3 - 586.8 = -10.5 kJ/mol